Geometry and vibrations of C1CSCC[C@H]2C[C@H]3CCOC[C@@H]3C[C@H]2C1, C14H24OS, computed (gas phase, Å, at the energy minimum)

Vibrational wavenumbers, cm⁻¹: 63, 78, 108, 138, 170, 190, 210, 239, 239, 279, 310, 322, 339, 350, 370, 396, 430, 471, 482, 493, 510, 535, 625, 634, 664, 699, 781, 797, 815, 838, 862, 875, 880, 911, 919, 948, 970, 988, 1000, 1017, 1028, 1030, 1064, 1081, 1087, 1099, 1105, 1129, 1138, 1142, 1149, 1162, 1186, 1204, 1207, 1226, 1236, 1244, 1264, 1272, 1282, 1292, 1303, 1319, 1321, 1328, 1335, 1345, 1349, 1359, 1375, 1380, 1383, 1392, 1397, 1406, 1408, 1414, 1421, 1424, 1464, 1478, 1480, 1481, 1484, 1491, 1493, 1500, 1509, 1510, 2961, 2966, 2975, 2988, 3001, 3004, 3011, 3015, 3017, 3025, 3026, 3043, 3048, 3049, 3052, 3059, 3065, 3070, 3074, 3078, 3092, 3093, 3103, 3105
Zero-point energy: 957.2 kJ/mol
Entropy at 298.15 K (vibrations below 60 cm^-1 counted as 60): 493.5 J/(mol K)
Rotational constants (GHz): 1.159, 0.246, 0.223

40
C14H24OS
C 3.2517 -0.5876 -0.1041
C 3.7076 -0.3420 1.3319
S 2.9031 -1.3695 2.5929
C 1.6141 -0.2761 3.2608
C 0.8480 0.6155 2.2933
C -0.0507 -0.0478 1.2526
C -0.9257 1.0317 0.6063
C -1.8809 0.4712 -0.4346
C -2.7459 1.5349 -1.0973
C -3.6048 0.9074 -2.1825
O -2.8187 0.2287 -3.1460
C -2.0683 -0.8171 -2.5553
C -1.1071 -0.2972 -1.5010
C -0.2989 -1.4082 -0.8504
C 0.6971 -0.8745 0.1866
C 1.8532 -0.1059 -0.4872
H 3.9751 -0.0935 -0.7594
H 3.3272 -1.6584 -0.3095
H 3.6047 0.7068 1.6133
H 4.7665 -0.5847 1.4125
H 0.9293 -0.9552 3.7712
H 2.0745 0.3528 4.0226
H 1.5420 1.2950 1.7938
H 0.2152 1.2587 2.9133
H -0.7199 -0.7406 1.7790
H -0.2852 1.7833 0.1297
H -1.4884 1.5554 1.3842
H -2.5486 -0.2474 0.0628
H -2.1064 2.3003 -1.5455
H -3.3856 2.0273 -0.3608
H -4.3152 0.2017 -1.7303
H -4.1709 1.6588 -2.7290
H -2.7502 -1.5508 -2.1004
H -1.5339 -1.3071 -3.3683
H -0.4274 0.4057 -1.9984
H -0.9895 -2.1031 -0.3602
H 0.2430 -1.9830 -1.6069
H 1.1287 -1.7399 0.6880
H 1.7643 -0.2136 -1.5707
H 1.7767 0.9682 -0.2974